Tautomers, calculated (isolated molecules, 298.15 K, from a machine-learned potential, ±0.5 kcal/mol):

| tautomer A | tautomer B | ΔH (A to B) (kcal/mol) | ΔG (A to B) (kcal/mol) |
| --- | --- | --- | --- |
| COC(O)=CNC(=O)OCSC | COC(=O)CNC(=O)OCSC | -23.6 | -23.1 |
| COC(=O)CN=C(O)OCSC | COC(=O)CNC(=O)OCSC | -18.7 | -18.7 |
| COC(O)=CN=C(O)OCSC | COC(=O)CNC(=O)OCSC | -40.1 | -39.1 |